Calculated conformers (isolated molecules, atoms numbered as in the SMILES, hydrogens last, machine-learned potential, ±0.004 eV)

C=C(C)[C@@H](O)/C=C\CF

| conformer | shape | relative energy (eV) |
| --- | --- | --- |
| 1 | C1-C2-C4-O5 118°; C2-C4-O5-H16 -58°; C2-C4-C6-C7 80°; C6-C7-C8-F9 138° | 0.000 |
| 2 | C1-C2-C4-O5 121°; C2-C4-O5-H16 -57°; C2-C4-C6-C7 -110°; C6-C7-C8-F9 169° | 0.006 |
| 3 | C1-C2-C4-O5 -135°; C2-C4-O5-H16 -178°; C2-C4-C6-C7 110°; C6-C7-C8-F9 128° | 0.029 |
| 4 | C1-C2-C4-O5 114°; C2-C4-O5-H16 -56°; C2-C4-C6-C7 78°; C6-C7-C8-F9 -127° | 0.030 |

c1ccc2c(c1)C[C@@H]1NCCC[C@@H]1CN2

| conformer | shape | relative energy (eV) |
| --- | --- | --- |
| 1 | C7 on C8 axial; C14 on C13 equatorial | 0.000 |
| 2 | C7 on C8 axial; C14 on C13 equatorial | 0.029 |
| 3 | C7 on C8 equatorial; C14 on C13 axial | 0.045 |
| 4 | differs in other angles | 0.162 |

c1ccc2c(c1)C[C@@H]1NCCC[C@H]1CN2

| conformer | shape | relative energy (eV) |
| --- | --- | --- |
| 1 | C7 on C8 equatorial; C14 on C13 equatorial | 0.000 |
| 2 | differs in other angles | 0.259 |

CC(=O)[C@@H]1CC[C@@H](S(N)(=O)=O)[C@@H](Cl)[C@@H]2CCCO[C@@H]2C1

| conformer | shape | relative energy (eV) |
| --- | --- | --- |
| 1 | C1-C2-C4-C5 55°; C6-C7-S8-N9 50°; C7-S8-N9-H30 94°; C12 on C14 axial; C20 on C19 equatorial | 0.000 |
| 2 | C1-C2-C4-C5 56°; C6-C7-S8-N9 -71°; C7-S8-N9-H30 -106°; C12 on C14 axial; C20 on C19 equatorial | 0.076 |
| 3 | C1-C2-C4-C5 56°; C6-C7-S8-N9 168°; C7-S8-N9-H30 -111°; C12 on C14 axial; C20 on C19 equatorial | 0.082 |
| 4 | C1-C2-C4-C5 -158°; C6-C7-S8-N9 167°; C7-S8-N9-H30 -109°; C12 on C14 axial; C20 on C19 equatorial | 0.082 |

CC(=O)[C@@H]1CC[C@@H](S(N)(=O)=O)[C@@H](Cl)[C@H]2CCCO[C@H]2C1

| conformer | shape | relative energy (eV) |
| --- | --- | --- |
| 1 | C1-C2-C4-C5 -147°; C6-C7-S8-N9 50°; C7-S8-N9-H30 91°; C12 on C14 axial; C20 on C19 equatorial | 0.000 |
| 2 | C1-C2-C4-C5 -179°; C6-C7-S8-N9 56°; C7-S8-N9-H30 -70°; C12 on C14 equatorial; C20 on C19 axial | 0.064 |
| 3 | C1-C2-C4-C5 -52°; C6-C7-S8-N9 50°; C7-S8-N9-H30 -140°; C12 on C14 axial; C20 on C19 equatorial | 0.071 |
| 4 | C1-C2-C4-C5 -179°; C6-C7-S8-N9 52°; C7-S8-N9-H30 97°; C12 on C14 equatorial; C20 on C19 axial | 0.083 |
| 5 | C1-C2-C4-C5 -147°; C6-C7-S8-N9 165°; C7-S8-N9-H30 -103°; C12 on C14 axial; C20 on C19 equatorial | 0.089 |

CC(=O)[C@@H]1CC[C@@H](S(N)(=O)=O)[C@H](Cl)[C@H]2CCCO[C@@H]2C1

| conformer | shape | relative energy (eV) |
| --- | --- | --- |
| 1 | C1-C2-C4-C5 -170°; C6-C7-S8-N9 -155°; C7-S8-N9-H30 75°; C12 on C14 equatorial; C20 on C19 equatorial | 0.000 |
| 2 | C1-C2-C4-C5 52°; C6-C7-S8-N9 -147°; C7-S8-N9-H30 -93°; C12 on C14 equatorial; C20 on C19 equatorial | 0.006 |
| 3 | C1-C2-C4-C5 -145°; C6-C7-S8-N9 -159°; C7-S8-N9-H30 136°; C12 on C14 equatorial; C20 on C19 equatorial | 0.048 |
| 4 | C1-C2-C4-C5 -170°; C6-C7-S8-N9 87°; C7-S8-N9-H30 98°; C12 on C14 equatorial; C20 on C19 equatorial | 0.053 |
| 5 | C1-C2-C4-C5 62°; C6-C7-S8-N9 98°; C7-S8-N9-H30 -132°; C12 on C14 equatorial; C20 on C19 equatorial | 0.080 |